Calculated positions (Å) and forces (eV/Å, ±0.009), distorted molecules. Atoms in the order of the SMILES, hydrogens last

CO/C(CF)=N/CN(C)C

Energy above the relaxed shape: 1.546 eV

atom	x (Å)	y (Å)	z (Å)	Fx (eV/Å)	Fy (eV/Å)	Fz (eV/Å)
C1	0.403	0.778	2.773	-0.033	0.053	0.003
O2	0.675	-0.591	2.481	0.023	0.011	-0.094
C3	0.633	-0.913	1.171	-0.041	-0.096	0.056
C4	0.852	-2.397	1.010	-0.002	-0.022	-0.023
F5	1.758	-2.643	-0.005	-0.009	0.012	0.015
N6	0.419	-0.052	0.276	-0.339	0.256	-0.905
C7	0.309	-0.460	-1.124	-0.804	0.831	-0.863
N8	-0.670	0.629	-2.045	5.564	-7.392	2.272
C9	0.063	1.783	-1.943	-0.522	3.337	-0.561
C10	-1.875	0.485	-1.411	-2.983	1.690	0.129
H11	0.435	0.858	3.854	0.005	-0.009	0.005
H12	-0.576	1.062	2.392	0.016	-0.008	0.009
H13	1.153	1.419	2.316	-0.002	-0.007	-0.002
H14	-0.085	-2.893	0.753	0.000	0.011	-0.006
H15	1.245	-2.812	1.934	0.010	-0.002	0.006
H16	1.306	-0.478	-1.563	-0.194	0.274	-0.205
H17	-0.123	-1.459	-1.221	-0.248	0.222	-0.201
H18	1.079	1.729	-2.330	-0.163	-0.364	-0.075
H19	-0.530	2.397	-2.620	0.480	1.248	-0.030
H20	0.090	2.269	-0.960	-0.018	-0.116	0.148
H21	-1.961	0.908	-0.402	0.159	0.000	0.097
H22	-2.478	1.087	-2.089	-1.259	0.085	0.445
H23	-2.284	-0.526	-1.398	0.360	-0.012	-0.220

ClCC[SiH2]Cl

Energy above the relaxed shape: 0.299 eV

atom	x (Å)	y (Å)	z (Å)	Fx (eV/Å)	Fy (eV/Å)	Fz (eV/Å)
Cl1	0.536	1.872	-2.289	-0.089	-0.833	0.666
C2	0.253	0.349	-1.277	1.549	1.072	0.613
C3	0.045	0.666	0.224	0.730	1.999	-1.425
Si4	-0.235	-0.834	1.159	0.066	-1.508	2.762
Cl5	-1.919	-1.839	0.539	0.150	0.147	-0.102
H6	-0.588	-0.105	-1.720	-0.945	-0.494	-0.366
H7	1.141	-0.292	-1.417	-0.408	0.427	-0.064
H8	0.942	1.227	0.651	-1.045	-0.768	-0.567
H9	-0.825	1.344	0.321	0.379	-0.299	0.051
H10	-0.466	-0.477	2.673	0.216	-0.317	-1.442
H11	0.925	-1.816	1.094	-0.602	0.574	-0.127

NC(=O)/C=C\[C@H](C=O)[C@H]1CO1

Energy above the relaxed shape: 4.451 eV

atom	x (Å)	y (Å)	z (Å)	Fx (eV/Å)	Fy (eV/Å)	Fz (eV/Å)
N1	0.569	-0.187	-2.276	0.117	15.374	-1.655
C2	0.470	-1.305	-1.940	-1.875	-12.653	1.122
O3	1.031	-2.133	-2.626	1.683	-3.196	-0.316
C4	-0.551	-1.780	-0.954	-0.018	-0.397	0.886
C5	-0.681	-1.236	0.260	1.073	-1.070	-1.423
C6	0.192	-0.172	0.764	-17.481	-3.487	11.026
C7	0.627	-0.481	2.199	0.095	0.640	-1.432
O8	0.368	0.306	3.066	0.249	-0.574	1.051
C9	-0.820	1.050	0.864	4.890	2.899	-1.615
C10	-0.093	2.456	0.611	0.139	-3.193	-0.617
O11	-0.906	1.739	-0.386	-0.305	0.619	0.574
H12	0.040	0.518	-1.829	-0.884	0.769	0.797
H13	1.225	0.284	-2.862	0.578	-1.170	-0.659
H14	-1.068	-2.746	-1.114	0.320	0.963	-0.613
H15	-1.410	-1.653	0.913	-0.380	-0.155	0.686
H16	0.878	0.088	0.362	14.665	5.173	-9.626
H17	1.267	-1.379	2.253	-0.103	-0.016	0.729
H18	-1.640	1.163	1.501	-1.212	-0.622	0.766
H19	-0.473	3.380	1.051	-0.032	-0.373	-0.434
H20	1.002	2.364	0.315	-1.518	0.466	0.754

O=C(Nc1ccc(F)cc1)Nc1ccc(Cl)cc1

Energy above the relaxed shape: 1.166 eV

atom	x (Å)	y (Å)	z (Å)	Fx (eV/Å)	Fy (eV/Å)	Fz (eV/Å)
O1	2.210	0.734	-1.715	0.097	-0.006	0.064
C2	1.091	0.439	-1.346	0.091	0.241	-0.449
N3	0.035	0.422	-2.244	1.015	2.215	-4.400
C4	-1.330	0.192	-1.963	0.088	0.201	-0.190
C5	-1.748	-1.030	-1.437	-0.004	-0.033	-0.008
C6	-3.093	-1.256	-1.164	-0.003	0.024	0.004
C7	-4.008	-0.262	-1.461	0.029	-0.033	0.023
F8	-5.306	-0.481	-1.212	-0.019	-0.005	-0.005
C9	-3.626	0.948	-2.011	0.041	0.024	-0.007
C10	-2.276	1.177	-2.248	-0.075	-0.002	0.018
N11	0.752	0.102	-0.062	-0.095	-0.029	0.040
C12	1.610	0.003	1.044	0.009	-0.011	-0.045
C13	3.001	0.020	0.947	0.022	0.008	0.023
C14	3.771	-0.109	2.097	0.007	-0.006	0.011
C15	3.163	-0.257	3.335	0.022	0.006	-0.003
Cl16	4.135	-0.417	4.760	-0.007	0.000	-0.009
C17	1.779	-0.277	3.442	-0.005	-0.008	0.022
C18	1.010	-0.146	2.297	-0.043	0.001	0.013
H19	0.342	1.027	-3.361	-1.208	-2.566	4.936
H20	-1.020	-1.807	-1.255	0.010	-0.022	-0.003
H21	-3.433	-2.194	-0.753	-0.002	-0.004	0.000
H22	-4.372	1.696	-2.230	-0.002	0.006	-0.001
H23	-1.951	2.125	-2.653	0.011	-0.014	-0.006
H24	-0.227	-0.009	0.135	0.012	0.012	0.007
H25	3.470	0.143	-0.014	-0.001	0.002	-0.020
H26	4.849	-0.096	2.028	-0.018	0.004	0.004
H27	1.311	-0.391	4.409	0.009	0.003	-0.014
H28	-0.070	-0.156	2.378	0.019	-0.001	-0.006

P/C=C/c1ccncc1

Energy above the relaxed shape: 4.127 eV

atom	x (Å)	y (Å)	z (Å)	Fx (eV/Å)	Fy (eV/Å)	Fz (eV/Å)
P1	-1.764	-3.212	1.014	2.126	-2.446	2.015
C2	-1.274	-1.630	0.570	2.318	3.412	-2.350
C3	-0.021	-1.114	0.220	0.436	-1.224	4.759
C4	0.271	0.335	-0.171	2.225	-6.364	2.087
C5	1.607	0.712	0.084	-0.789	3.605	-1.486
C6	1.966	1.971	-0.397	-0.215	0.066	-1.563
N7	1.243	2.773	-1.183	-5.651	-0.601	0.077
C8	-0.142	2.374	-1.300	1.723	-2.462	-0.179
C9	-0.642	0.950	-0.885	12.853	10.201	0.240
H10	-0.421	-3.524	1.768	-1.747	0.074	-1.288
H11	-2.287	-2.912	2.279	-0.512	0.196	0.138
H12	-2.069	-0.987	0.232	-0.639	0.130	-0.113
H13	0.841	-1.617	0.958	-1.758	0.987	-2.658
H14	2.496	0.308	0.460	0.131	-1.991	1.075
H15	2.951	2.371	-0.463	1.079	-0.453	0.958
H16	-0.834	2.980	-1.929	0.913	-0.246	0.654
H17	-1.494	0.816	-1.052	-12.494	-2.887	-2.365

N/C=C\C=C\c1ccco1

Energy above the relaxed shape: 0.259 eV

atom	x (Å)	y (Å)	z (Å)	Fx (eV/Å)	Fy (eV/Å)	Fz (eV/Å)
N1	2.900	-1.019	-2.219	-4.047	3.048	4.800
C2	2.175	0.155	-2.570	0.949	-0.912	-0.379
C3	1.133	0.731	-1.937	0.189	-0.274	0.122
C4	0.513	0.223	-0.738	-0.021	-0.010	0.009
C5	-0.539	0.812	-0.135	-0.021	-0.008	0.022
C6	-1.175	0.326	1.061	0.007	0.007	-0.011
C7	-2.241	0.787	1.779	0.003	0.003	-0.014
C8	-2.416	-0.113	2.874	-0.024	0.023	0.020
C9	-1.446	-1.050	2.744	0.020	-0.042	0.007
O10	-0.680	-0.803	1.648	-0.001	0.006	-0.009
H11	2.371	-1.592	-1.535	0.955	0.382	-0.985
H12	3.326	-1.482	-2.896	2.005	-2.355	-3.529
H13	2.582	0.622	-3.456	-0.066	0.126	-0.041
H14	0.742	1.646	-2.359	0.040	0.006	-0.008
H15	0.911	-0.677	-0.284	0.007	-0.011	0.008
H16	-0.964	1.717	-0.551	0.001	0.004	-0.005
H17	-2.824	1.661	1.544	0.000	0.000	0.005
H18	-3.157	-0.068	3.651	0.008	-0.001	-0.010
H19	-1.176	-1.917	3.318	-0.005	0.009	-0.003

N#C[C@H]1CCC[C@H](N=[N+]=[N-])C1

Energy above the relaxed shape: 2.492 eV

atom	x (Å)	y (Å)	z (Å)	Fx (eV/Å)	Fy (eV/Å)	Fz (eV/Å)
N1	0.491	-2.272	3.243	4.109	-9.351	15.302
C2	0.269	-1.750	2.365	-4.214	9.185	-14.184
C3	-0.100	-0.960	1.242	-2.509	2.486	-3.033
C4	-0.143	0.605	1.469	3.204	-0.811	3.514
C5	-0.428	1.515	0.354	-3.215	-5.877	-1.544
C6	0.365	1.121	-0.796	4.201	3.613	-2.612
C7	0.355	-0.302	-1.219	2.945	-1.585	0.849
N8	-0.888	-0.798	-1.670	-1.822	0.469	-1.044
N9	-1.285	-0.147	-2.670	0.668	-2.267	2.617
N10	-1.788	0.225	-3.584	-1.166	1.443	-2.431
C11	0.772	-1.229	0.030	0.278	1.971	-1.538
H12	-1.192	-1.092	0.911	1.417	-0.822	0.650
H13	0.915	0.846	1.844	-1.189	-0.117	-0.237
H14	-0.794	0.803	2.308	-0.204	0.004	0.305
H15	-1.476	1.239	0.066	0.252	0.603	0.107
H16	-0.439	2.470	0.590	0.377	4.432	1.162
H17	0.177	1.863	-1.655	-0.106	-1.305	0.758
H18	1.506	1.426	-0.594	-2.042	-0.902	-0.202
H19	1.114	-0.491	-2.078	-0.771	0.458	1.553
H20	0.671	-2.215	-0.328	0.109	-1.323	-0.147
H21	1.827	-0.980	0.224	-0.322	-0.307	0.156

O=C(O)C/C=N\C(=O)C[N+](=O)[O-]

Energy above the relaxed shape: 0.377 eV

atom	x (Å)	y (Å)	z (Å)	Fx (eV/Å)	Fy (eV/Å)	Fz (eV/Å)
O1	0.477	-3.178	0.557	-0.482	-1.415	-0.692
C2	0.889	-2.210	1.072	2.270	3.152	2.199
O3	2.152	-2.107	1.720	-1.574	-1.723	-1.329
C4	0.208	-0.824	1.200	0.741	-1.831	-1.899
C5	-1.000	-0.867	0.339	-0.939	3.836	-0.310
N6	-1.576	0.190	-0.166	0.817	-1.178	0.365
C7	-1.062	1.473	0.045	0.229	-0.356	0.417
O8	-1.066	2.031	1.120	-0.038	-0.006	-0.368
C9	-0.625	2.177	-1.224	-0.593	0.404	-0.635
N10	0.238	1.304	-2.079	0.242	-0.467	0.487
O11	-0.018	1.245	-3.262	0.065	-0.004	-0.185
O12	1.157	0.704	-1.510	-0.533	0.426	-0.248
H13	2.507	-3.019	1.589	0.001	0.928	0.314
H14	-0.066	-0.675	2.203	-0.368	0.185	1.459
H15	0.913	-0.047	0.912	-0.062	-0.057	-0.015
H16	-1.542	-1.743	0.186	-0.416	-1.627	-0.179
H17	-1.514	2.448	-1.846	0.832	-0.179	0.568
H18	-0.018	3.050	-0.985	-0.189	-0.088	0.054